## Acidities (calculated, gas phase, 298.15 K, machine-learned potential, ±0.5 kcal/mol)

### C=CCC(=NO)c1cccs1

ion formed: atom; deprotonation enthalpy (kcal/mol)
C=CCC(=N[O-])c1cccs1: O; 349.0

### CC(Cl)CC(N)=O

CC(Cl)CC([NH-])=O: N; 352.6

### C#CCCC(O)(O)S(C)=O

C#CCCC(O)(O)S([CH2-])=O: C; 360.5
[C-]#CCCC(O)(O)S(C)=O: C; 362.4

### CC(C)CC(N)CO

CC(C)CC(N)C[O-]: O; 371.7
CC(C)CC([NH-])CO: N; 380.4

### COC1CCC(C#N)CC1

COC1CC[C-](C#N)CC1: C; 372.5

### CC(C)(C)C1OC1C#N

CC(C)(C)C1O[C-]1C#N: C; 369.3

### CSc1cc(C(F)(F)F)[nH]n1

CSc1cc(C(F)(F)F)[n-]n1: N; 333.8

### Nc1nccc(OC(F)(F)F)n1

[NH-]c1nccc(OC(F)(F)F)n1: N; 351.8

### O=C(O)c1ccnc(Cl)n1

O=C([O-])c1ccnc(Cl)n1: O; 332.1